Calculated reaction enthalpies from bond strengths (gas phase, 298.15 K, bond dissociation enthalpies in kJ/mol, from a machine-learned potential, ±2 kJ/mol):

CC(C)CC(=O)N(C)CC(=O)O + Cl (hydrogen chloride) -> CC(C)Cl + CC(=O)N(C)CC(=O)O; broken C-C in CC(C)CC(=O)N(C)CC(=O)O 355.9, Cl-H in Cl (hydrogen chloride) 431.1; formed C-Cl in CC(C)Cl 356.8, C-H in CC(=O)N(C)CC(=O)O 413.6; ΔH 787.0 - 770.4 = 16.6 kJ/mol

CC(Cl)C(F)(F)F + O (water) -> CC(O)(Cl)C(F)(F)F + [H][H] (hydrogen); broken C-H in CC(Cl)C(F)(F)F 408.6, O-H in O (water) 496.4; formed C-O in CC(O)(Cl)C(F)(F)F 402.7, H-H in [H][H] (hydrogen) 435.4; ΔH 905.0 - 838.1 = 66.9 kJ/mol